**Electron affinities of radicals (computed, isolated molecules, 298.15 K, from a machine-learned potential, ±0.5 kcal/mol)**

radical: anion; electron affinity (kcal/mol)
[O]CN1CCC(F)CC1: [O-]CN1CCC(F)CC1; 52.8
CN([CH]C(N)=O)C(=O)CC(N)=O: CN([CH-]C(N)=O)C(=O)CC(N)=O; 48.0
CN(CC([NH])=O)C(=O)CC(N)=O: CN(CC([NH-])=O)C(=O)CC(N)=O; 82.3
CN(CC(N)=O)C(=O)[CH]C(N)=O: CN(CC(N)=O)C(=O)[CH-]C(N)=O; 67.3
CN(CC(N)=O)C(=O)CC([NH])=O: CN(CC(N)=O)C(=O)CC([NH-])=O; 85.6
[O]C(=O)C1COC(C2CC2)C1: O=C([O-])C1COC(C2CC2)C1; 83.0
O=C(O)[C]1COC(C2CC2)C1: O=C(O)[C-]1COC(C2CC2)C1; 41.1
[CH2]S(=O)(=O)c1ccc(C=C)c(Cl)c1: C=Cc1ccc(S([CH2-])(=O)=O)cc1Cl; 60.0